## Conformers, calculated (isolated molecules, atoms numbered as in the SMILES, hydrogens last, ±0.004 eV)

### O=C(OCc1ccccc1)OCc1ccncc1

{"conformer": "1", "shape": "O1-C2-O3-C4 -6°; C2-O3-C4-C5 -81°; O3-C4-C5-C6 100°; O1-C2-O11-C12 5°; C2-O11-C12-C13 82°", "delta_e_ev": 0.000}
{"conformer": "2", "shape": "O1-C2-O3-C4 -7°; C2-O3-C4-C5 -76°; O3-C4-C5-C6 109°; O1-C2-O11-C12 5°; C2-O11-C12-C13 90°", "delta_e_ev": 0.006}
{"conformer": "3", "shape": "O1-C2-O3-C4 4°; C2-O3-C4-C5 84°; O3-C4-C5-C6 81°; O1-C2-O11-C12 4°; C2-O11-C12-C13 83°", "delta_e_ev": 0.006}
{"conformer": "4", "shape": "O1-C2-O3-C4 6°; C2-O3-C4-C5 80°; O3-C4-C5-C6 -105°; O1-C2-O11-C12 -1°; C2-O11-C12-C13 -178°", "delta_e_ev": 0.017}
{"conformer": "5", "shape": "O1-C2-O3-C4 5°; C2-O3-C4-C5 85°; O3-C4-C5-C6 83°; O1-C2-O11-C12 0°; C2-O11-C12-C13 -168°", "delta_e_ev": 0.022}

### COCCC(=O)SC

{"conformer": "1", "shape": "C1-O2-C3-C4 -174°; O2-C3-C4-C5 69°; C3-C4-C5-O6 42°; C4-C5-S7-C8 -177°", "delta_e_ev": 0.000}
{"conformer": "2", "shape": "C1-O2-C3-C4 -175°; O2-C3-C4-C5 68°; C3-C4-C5-O6 48°; C4-C5-S7-C8 -178°", "delta_e_ev": 0.000}
{"conformer": "3", "shape": "C1-O2-C3-C4 -180°; O2-C3-C4-C5 180°; C3-C4-C5-O6 -1°; C4-C5-S7-C8 180°", "delta_e_ev": 0.024}
{"conformer": "4", "shape": "C1-O2-C3-C4 177°; O2-C3-C4-C5 -62°; C3-C4-C5-O6 133°; C4-C5-S7-C8 -178°", "delta_e_ev": 0.043}
{"conformer": "5", "shape": "C1-O2-C3-C4 75°; O2-C3-C4-C5 178°; C3-C4-C5-O6 62°; C4-C5-S7-C8 179°", "delta_e_ev": 0.069}

18
COCCC(=O)SC conformer 1, 0.000 eV
C 1.4123 0.4749 2.6100
O 1.1843 0.5539 1.2222
C 0.0600 1.3501 0.9270
C -0.1932 1.2501 -0.5593
C -0.6684 -0.1381 -0.9341
O -1.4695 -0.7618 -0.2807
S 0.0210 -0.7470 -2.4404
C -0.8610 -2.3105 -2.5283
H 2.3064 -0.1231 2.7580
H 1.5689 1.4682 3.0419
H 0.5698 -0.0013 3.1196
H -0.8166 0.9913 1.4755
H 0.2469 2.3915 1.2123
H -0.9836 1.9465 -0.8465
H 0.7065 1.5096 -1.1164
H -1.9309 -2.1315 -2.5648
H -0.6220 -2.9158 -1.6597
H -0.5307 -2.8072 -3.4362

18
COCCC(=O)SC conformer 2, 0.000 eV
C -0.0044 -0.5098 2.9298
O 0.5131 -0.2652 1.6429
C 0.2612 1.0560 1.2240
C 0.7508 1.1824 -0.2009
C -0.1028 0.3475 -1.1322
O -1.3101 0.3775 -1.1213
S 0.8232 -0.6481 -2.2550
C -0.5433 -1.3720 -3.1703
H 0.4600 0.1456 3.6732
H 0.2172 -1.5437 3.1769
H -1.0870 -0.3562 2.9533
H 0.7847 1.7684 1.8720
H -0.8113 1.2716 1.2662
H 1.7973 0.8876 -0.2691
H 0.6619 2.2192 -0.5298
H -1.0781 -0.6013 -3.7166
H -0.1124 -2.0912 -3.8612
H -1.2201 -1.8683 -2.4820

18
COCCC(=O)SC conformer 3, 0.024 eV
C -2.6593 0.9337 -2.2189
O -2.1124 -0.0346 -1.3538
C -0.8967 0.4073 -0.7945
C -0.3905 -0.6921 0.1117
C 0.9198 -0.3214 0.7619
O 1.5004 0.7188 0.5595
S 1.5476 -1.5606 1.8628
C 3.0562 -0.7234 2.3685
H -3.5885 0.5311 -2.6111
H -2.8662 1.8664 -1.6860
H -1.9798 1.1488 -3.0491
H -0.1659 0.6226 -1.5806
H -1.0468 1.3315 -0.2269
H -1.1246 -0.9077 0.8895
H -0.2542 -1.6148 -0.4544
H 2.8140 0.2130 2.8608
H 3.6803 -0.5290 1.5023
H 3.5668 -1.3896 3.0583

18
COCCC(=O)SC conformer 4, 0.043 eV
C 1.5184 0.1390 -2.4200
O 0.9034 -0.5725 -1.3709
C 1.4937 -0.2772 -0.1292
C 0.7250 -1.0255 0.9371
C -0.7298 -0.6206 1.0359
O -1.6347 -1.4141 1.1019
S -1.0084 1.1341 1.1123
C -2.7965 1.0982 1.2902
H 1.4145 1.2184 -2.2758
H 1.0231 -0.1500 -3.3417
H 2.5826 -0.1065 -2.4903
H 1.4711 0.8038 0.0547
H 2.5434 -0.5933 -0.1195
H 0.7419 -2.0944 0.7342
H 1.1892 -0.8468 1.9090
H -3.2429 0.6217 0.4233
H -3.0714 0.5533 2.1875
H -3.1224 2.1322 1.3612

### O=C1C=C(O)C(=O)O1

{"conformer": "1", "shape": "C3-C4-O5-H10 -180°", "delta_e_ev": 0.000}
{"conformer": "2", "shape": "C3-C4-O5-H10 0°", "delta_e_ev": 0.179}

10
O=C1C=C(O)C(=O)O1 conformer 1, 0.000 eV
O -1.1661 2.3244 -0.9333
C -0.7020 1.2950 -0.5702
C 0.3471 1.0068 0.4152
C 0.4904 -0.3228 0.4453
O 1.2920 -1.1022 1.1531
C -0.4664 -0.9293 -0.5225
O -0.5955 -2.0976 -0.7393
O -1.1638 0.0684 -1.1135
H 0.8575 1.7742 0.9680
H 1.1069 -2.0169 0.8971

10
O=C1C=C(O)C(=O)O1 conformer 2, 0.179 eV
O -0.0314 -2.2106 -1.5705
C 0.0912 -1.3039 -0.8111
C -0.6597 -0.0457 -0.7103
C -0.1341 0.6448 0.3092
O -0.4009 1.8270 0.8515
C 0.9813 -0.1555 0.9066
O 1.6844 0.1166 1.8241
O 1.0700 -1.3201 0.1883
H -1.4699 0.2014 -1.3741
H -1.1308 2.2460 0.3863

### CS[C@@H](C[Si](C)(C)C)C(=O)O

{"conformer": "1", "shape": "C1-S2-C3-C4 -56°; S2-C3-C4-Si5 -59°; C3-C4-Si5-C6 -155°; S2-C3-C9-O10 -88°; C3-C9-O11-H27 -176°", "delta_e_ev": 0.000}
{"conformer": "2", "shape": "C1-S2-C3-C4 170°; S2-C3-C4-Si5 -171°; C3-C4-Si5-C6 -62°; S2-C3-C9-O10 97°; C3-C9-O11-H27 177°", "delta_e_ev": 0.019}
{"conformer": "3", "shape": "C1-S2-C3-C4 165°; S2-C3-C4-Si5 -66°; C3-C4-Si5-C6 -151°; S2-C3-C9-O10 90°; C3-C9-O11-H27 176°", "delta_e_ev": 0.038}
{"conformer": "4", "shape": "C1-S2-C3-C4 176°; S2-C3-C4-Si5 -176°; C3-C4-Si5-C6 42°; S2-C3-C9-O10 145°; C3-C9-O11-H27 10°", "delta_e_ev": 0.041}
{"conformer": "5", "shape": "C1-S2-C3-C4 -48°; S2-C3-C4-Si5 -168°; C3-C4-Si5-C6 -66°; S2-C3-C9-O10 104°; C3-C9-O11-H27 179°", "delta_e_ev": 0.052}

### C=C(C)CBc1ccc(F)cc1

{"conformer": "1", "shape": "C1-C2-C4-B5 77°; C2-C4-B5-C6 -107°; C4-B5-C6-C7 175°", "delta_e_ev": 0.000}
{"conformer": "2", "shape": "C1-C2-C4-B5 75°; C2-C4-B5-C6 89°; C4-B5-C6-C7 13°", "delta_e_ev": 0.012}
{"conformer": "3", "shape": "C1-C2-C4-B5 -105°; C2-C4-B5-C6 155°; C4-B5-C6-C7 178°", "delta_e_ev": 0.015}
{"conformer": "4", "shape": "C1-C2-C4-B5 -109°; C2-C4-B5-C6 166°; C4-B5-C6-C7 0°", "delta_e_ev": 0.018}

### NC(=O)/C=C\[C@@H](C=O)CF

{"conformer": "1", "shape": "H11-N1-C2-O3 -5°; N1-C2-C4-C5 -171°; C4-C5-C6-C7 154°; C5-C6-C7-O8 -8°; C5-C6-C9-F10 -62°", "delta_e_ev": 0.000}
{"conformer": "2", "shape": "H11-N1-C2-O3 -171°; N1-C2-C4-C5 -171°; C4-C5-C6-C7 156°; C5-C6-C7-O8 4°; C5-C6-C9-F10 -178°", "delta_e_ev": 0.034}
{"conformer": "3", "shape": "H11-N1-C2-O3 164°; N1-C2-C4-C5 -44°; C4-C5-C6-C7 96°; C5-C6-C7-O8 -49°; C5-C6-C9-F10 -62°; hydrogen bond N1-H···O8 2.04 Å", "delta_e_ev": 0.068}
{"conformer": "4", "shape": "H11-N1-C2-O3 168°; N1-C2-C4-C5 166°; C4-C5-C6-C7 -46°; C5-C6-C7-O8 -45°; C5-C6-C9-F10 166°", "delta_e_ev": 0.083}

18
NC(=O)/C=C\[C@@H](C=O)CF conformer 1, 0.000 eV
N -0.7311 -0.9500 -3.0527
C -0.6634 -0.5209 -1.7649
O -1.6687 -0.2522 -1.1241
C 0.7160 -0.3977 -1.2322
C 1.0099 -0.1607 0.0506
C 0.0259 0.0444 1.1610
C 0.6045 -0.3418 2.5026
O 1.6647 -0.8917 2.6605
C -0.4912 1.4716 1.2254
F 0.5670 2.3348 1.4834
H -1.6387 -1.1107 -3.4486
H 0.0811 -1.2650 -3.5457
H 1.5290 -0.5256 -1.9359
H 2.0523 -0.1102 0.3362
H -0.8631 -0.5728 1.0001
H -0.0349 -0.0892 3.3683
H -0.9469 1.7521 0.2809
H -1.2126 1.5856 2.0352

18
NC(=O)/C=C\[C@@H](C=O)CF conformer 2, 0.034 eV
N 1.5285 -1.5628 -2.4533
C 0.8245 -1.1370 -1.3698
O 0.2842 -1.9187 -0.6043
C 0.7614 0.3394 -1.2245
C 0.2833 0.9744 -0.1486
C -0.3005 0.3440 1.0772
C -0.2022 1.2638 2.2759
O 0.2195 2.3947 2.2318
C -1.7663 -0.0110 0.8281
F -2.3109 -0.5601 1.9797
H 2.0763 -0.9302 -3.0029
H 1.6749 -2.5501 -2.5564
H 1.1547 0.9315 -2.0416
H 0.3098 2.0568 -0.1419
H 0.2023 -0.5944 1.3168
H -0.5606 0.8329 3.2228
H -1.8299 -0.7490 0.0337
H -2.3491 0.8757 0.5774

18
NC(=O)/C=C\[C@@H](C=O)CF conformer 3, 0.068 eV
N -0.0009 -1.2369 -2.0044
C 0.6090 -1.9809 -1.0425
O 1.4883 -2.7892 -1.2798
C 0.1517 -1.7459 0.3587
C -0.0814 -0.5683 0.9434
C 0.0527 0.7918 0.3171
C -1.2785 1.3148 -0.2051
O -2.0178 0.6631 -0.9024
C 0.6572 1.7881 1.2837
F -0.1896 1.9308 2.3759
H -0.8736 -0.7743 -1.7987
H 0.2076 -1.4835 -2.9560
H 0.0891 -2.6495 0.9493
H -0.3719 -0.5632 1.9868
H 0.7039 0.7298 -0.5609
H -1.5347 2.3536 0.0608
H 1.6237 1.4489 1.6502
H 0.7654 2.7706 0.8239

18
NC(=O)/C=C\[C@@H](C=O)CF conformer 4, 0.083 eV
N 1.7310 -1.6900 1.7870
C 0.8670 -0.8732 1.1304
O -0.3100 -0.7896 1.4446
C 1.4793 -0.0728 0.0412
C 0.7838 0.5764 -0.8977
C -0.7127 0.6366 -1.0492
C -1.3990 -0.7165 -0.9124
O -0.9899 -1.7094 -1.4599
C -1.3239 1.6737 -0.1224
F -2.6350 1.9064 -0.5216
H 2.6397 -1.8832 1.4119
H 1.3413 -2.3311 2.4542
H 2.5606 -0.0311 0.0079
H 1.3540 1.1290 -1.6335
H -0.9282 0.9643 -2.0703
H -2.3327 -0.7227 -0.3309
H -1.3386 1.3144 0.9034
H -0.7867 2.6191 -0.1827